Distorted molecules: calculated positions (Å) and forces (kJ/mol/Å, ±0.9); atoms in the order of the SMILES, hydrogens last

## C[S@](=O)C[C@@H](Cl)OC(F)(F)F

Energy above the relaxed shape: 22.1 kJ/mol

atom	x (Å)	y (Å)	z (Å)	Fx (kJ/mol/Å)	Fy (kJ/mol/Å)	Fz (kJ/mol/Å)
C1	1.233	2.246	1.845	135.9	-308.9	-429.0
S2	-0.347	1.560	1.251	-1.2	31.3	34.9
O3	-0.783	0.573	2.265	-5.4	-9.6	0.0
C4	0.322	0.568	-0.112	26.0	12.4	8.1
C5	-0.747	-0.360	-0.633	-4.3	1.9	3.9
Cl6	-2.085	0.570	-1.351	-0.6	-0.2	-1.0
O7	-0.138	-1.174	-1.615	1.9	3.0	1.0
C8	-0.582	-2.450	-1.681	0.2	-4.8	-0.3
F9	-1.892	-2.526	-1.891	0.5	0.5	0.1
F10	-0.326	-3.119	-0.555	-0.4	1.0	-1.2
F11	0.049	-3.040	-2.675	-1.0	1.8	1.9
H12	1.062	2.832	2.637	-60.7	207.1	278.1
H13	1.689	2.778	0.970	-37.6	-13.3	87.0
H14	1.886	1.360	2.058	-53.2	80.9	15.9
H15	1.138	-0.033	0.291	0.8	-1.1	-1.5
H16	0.680	1.224	-0.906	-0.8	-1.9	1.2
H17	-1.173	-0.957	0.169	-0.1	0.0	0.8

Bond to hydrogen, length, relaxed length, force on H away from its neighbour:
C1–H12 1.000 1.086 352.0
C1–H13 1.121 1.089 -89.5
C1–H14 1.121 1.088 -91.9
C4–H15 1.091 1.091 0.7
C4–H16 1.090 1.090 -2.3
C5–H17 1.087 1.087 0.6

## C=C(C)OC(F)(F)F

Energy above the relaxed shape: 573.9 kJ/mol

atom	x (Å)	y (Å)	z (Å)	Fx (kJ/mol/Å)	Fy (kJ/mol/Å)	Fz (kJ/mol/Å)
C1	0.042	0.827	1.147	-296.3	389.9	802.9
C2	0.562	0.246	0.230	-178.4	-439.5	-835.6
C3	1.663	0.280	-0.497	1271.9	-95.5	-141.0
O4	-0.281	-0.587	-0.998	-166.3	63.1	660.9
C5	-1.517	-0.657	-0.358	-138.3	-358.2	-786.9
F6	-1.958	-1.357	0.684	168.2	169.1	-49.4
F7	-2.157	0.472	-0.569	-32.8	-56.5	138.6
F8	-2.086	-1.673	-1.565	21.9	198.8	249.6
H9	0.705	1.440	1.782	-39.3	-26.7	-42.1
H10	-0.928	0.648	1.559	-39.0	16.5	-2.6
H11	2.561	0.804	0.284	-218.7	-91.9	-220.1
H12	2.279	-0.904	-0.486	-205.9	315.9	-28.9
H13	1.906	0.710	-1.587	-146.9	-85.3	254.2

Bond to hydrogen, length, relaxed length, force on H away from its neighbour:
C1–H9 1.104 1.078 -62.6
C1–H10 1.069 1.076 31.6
C3–H11 1.300 1.085 -320.3
C3–H12 1.335 1.089 -375.5
C3–H13 1.197 1.089 -292.0